Geometry of CC(=O)C[C@@H](O)[C@H](O)c1ccco1, C9H12O4, computed (gas phase, Å, at the energy minimum):

Rotational constants (GHz): 1.221, 0.508, 0.392

25
CC(=O)C[C@@H](O)[C@H](O)c1ccco1 C9H12O4
C 0.8130 -3.4338 0.7924
C 1.4022 -2.1662 0.2404
O 2.6027 -1.9738 0.2306
C 0.4271 -1.1451 -0.2990
C 1.0789 0.1955 -0.5797
O 2.0988 0.0748 -1.5597
C 0.1051 1.2245 -1.1474
O 0.8078 2.4098 -1.4497
C -0.9741 1.5789 -0.1865
C -1.0978 2.5672 0.7319
C -2.3664 2.3635 1.3673
C -2.9088 1.2687 0.7851
O -2.0743 0.7727 -0.1719
H 0.3122 -3.2092 1.7351
H 0.0591 -3.8312 0.1137
H 1.5953 -4.1663 0.9634
H -0.4016 -1.0409 0.4043
H -0.0002 -1.5511 -1.2213
H 1.4963 0.6044 0.3465
H 2.7636 -0.5087 -1.1762
H -0.3497 0.7978 -2.0499
H 1.6392 2.1228 -1.8425
H -0.3804 3.3468 0.9111
H -2.8132 2.9571 2.1445
H -3.8349 0.7416 0.9175